# Calculated bonds broken and formed (isolated molecules, 298.15 K, bond dissociation enthalpies in kcal/mol, machine-learned potential, ±0.5 kcal/mol)

CC(=O)N1CCC(N)C1 + water (O) -> NC1CCN(C(=O)O)C1 + methane (C): ΔH -7.2 kcal/mol
  broken: C-C in CC(=O)N1CCC(N)C1 87.8, O-H in water (O) 118.6
  formed: C-O in NC1CCN(C(=O)O)C1 108.9, C-H in methane (C) 104.7